Enthalpies of isomers (calculated, gas phase, 298.15 K)

C8H8N2O2 (±0.9 kJ/mol):

isomer: enthalpy above the lowest of these (kJ/mol)
Nc1ccc(/C=C\[N+](=O)[O-])cc1: 24
Nc1ccc(/C=C/[N+](=O)[O-])cc1: 0

C5H10N2O3S (±0.9 kJ/mol):

CS(=O)(=O)CC(=O)/N=C\CN: 3
CS(=O)(=O)CC(=O)/N=C/CN: 0

C10H13BrO (±2 kJ/mol):

Br[C@H](CCC1CC1)c1ccco1: 147
Br[C@H](CC1CCC1)c1ccco1: 138
C=CC[C@H](Br)CCc1ccco1: 112
C=C(C)CC[C@H](Br)c1ccco1: 106
CC[C@H](Br)c1ccc(OC)cc1: 32
CO[C@H](Br)Cc1ccc(C)cc1: 25
C[C@H](Br)CCOc1ccccc1: 24
CCC[C@H](Br)Oc1ccccc1: 24
OCCC[C@H](Br)c1ccccc1: 13
Cc1ccc([C@H](CO)CBr)cc1: 4
Cc1ccc([C@H](Br)CCO)cc1: 1
OC[C@H](Br)CCc1ccccc1: 0

C13H15NO2 (±1.1 kJ/mol):

C=C(CO/C=C/C(N)=O)c1ccc(C)cc1: 1
C=C(CO/C=C\C(N)=O)c1ccc(C)cc1: 0

C10H17N5O2S2 (±1.2 kJ/mol):

CC(=O)N[C@H](N[C@@H]1CCSCS1)c1nc(O)n(C)n1: 3
CC(=O)N[C@H](N[C@H]1CCSCS1)c1nc(O)n(C)n1: 0

C19H20OS (±1.3 kJ/mol):

C=Cc1cccc(Cc2cc(/C=C/SC)c(C)cc2O)c1: 2
C=Cc1cccc(Cc2cc(/C=C\SC)c(C)cc2O)c1: 0